Computed bond dissociation enthalpies (isolated molecules, 298.15 K, ±1.9 kJ/mol):

NCc1cc[nH]c1

bond	radicals formed	bond dissociation enthalpy (kJ/mol)
C-N	[NH2] + [CH2]c1cc[nH]c1	308.9
C-C	[CH2]N + [c]1cc[nH]c1	423.7
N-H	[NH]Cc1cc[nH]c1 + [H]	418.7
C-H	N[CH]c1cc[nH]c1 + [H]	350.1
C-H	NCc1[c]c[nH]c1 + [H]	498.1
C-H	NCc1c[c][nH]c1 + [H]	499.6
N-H	NCC1=C[N]C=C1 + [H]	392.7
C-H	NCc1[c][nH]cc1 + [H]	501.1

NCc1ccc(NO)o1

bond	radicals formed	bond dissociation enthalpy (kJ/mol)
C-N	[NH2] + [CH2]c1ccc(NO)o1	290.8
C-C	[CH2]N + ONc1cc[c]o1	438.8
C-N	NCc1cc[c]o1 + [NH]O	380.7
N-O	[NH]c1ccc(CN)o1 + [OH]	153.6
N-H	[NH]Cc1ccc(NO)o1 + [H]	423.4
C-H	N[CH]c1ccc(NO)o1 + [H]	336.6
C-H	NCc1[c]cc(NO)o1 + [H]	500.5
C-H	NCc1c[c]c(NO)o1 + [H]	502.2
N-H	NCc1ccc([N]O)o1 + [H]	293.1
O-H	NCc1ccc(N[O])o1 + [H]	307.2

NCc1cnc(O)[nH]1

bond	radicals formed	bond dissociation enthalpy (kJ/mol)
C-N	[NH2] + [CH2]c1cnc(O)[nH]1	301.1
C-C	[CH2]N + Oc1nc[c][nH]1	442.1
C-O	NCc1cn[c][nH]1 + [OH]	498.0
N-H	[NH]Cc1cnc(O)[nH]1 + [H]	422.5
C-H	N[CH]c1cnc(O)[nH]1 + [H]	349.0
C-H	NCc1[c]nc(O)[nH]1 + [H]	494.1
O-H	NCc1cnc([O])[nH]1 + [H]	321.9
N-H	NCC1=CN=C(O)[N]1 + [H]	361.2